**Calculated conformers (gas phase, atoms numbered as in the SMILES, hydrogens last, ±0.1 kcal/mol)**

C=C[C@H](N/C=C/[C@@H]1CO1)C(F)F

| conformer | shape | relative energy (kcal/mol) |
| --- | --- | --- |
| 1 | C1-C2-C3-N4 -114°; C2-C3-N4-C5 71°; C3-N4-C5-C6 -146°; C5-C6-C7-C8 68°; C2-C3-C10-F11 61° | 0.00 |
| 2 | C1-C2-C3-N4 -14°; C2-C3-N4-C5 165°; C3-N4-C5-C6 147°; C5-C6-C7-C8 76°; C2-C3-C10-F11 -58° | 0.03 |
| 3 | C1-C2-C3-N4 -16°; C2-C3-N4-C5 165°; C3-N4-C5-C6 -15°; C5-C6-C7-C8 -37°; C2-C3-C10-F11 57° | 0.23 |
| 4 | C1-C2-C3-N4 132°; C2-C3-N4-C5 -61°; C3-N4-C5-C6 -142°; C5-C6-C7-C8 68°; C2-C3-C10-F11 178° | 0.99 |

C=C[C@H](N/C=C\[C@H]1CO1)C(F)F

| conformer | shape | relative energy (kcal/mol) |
| --- | --- | --- |
| 1 | C1-C2-C3-N4 -3°; C2-C3-N4-C5 88°; C3-N4-C5-C6 -155°; C5-C6-C7-C8 -52°; C2-C3-C10-F11 -169°; hydrogen bond N4-H···O9 2.03 Å | 0.00 |
| 2 | C1-C2-C3-N4 -119°; C2-C3-N4-C5 74°; C3-N4-C5-C6 -151°; C5-C6-C7-C8 -56°; C2-C3-C10-F11 -58°; hydrogen bond N4-H···O9 2.04 Å | 0.27 |
| 3 | C1-C2-C3-N4 -11°; C2-C3-N4-C5 166°; C3-N4-C5-C6 148°; C5-C6-C7-C8 -60°; C2-C3-C10-F11 60°; hydrogen bond N4-H···O9 2.03 Å | 0.30 |
| 4 | C1-C2-C3-N4 -131°; C2-C3-N4-C5 57°; C3-N4-C5-C6 153°; C5-C6-C7-C8 -82°; C2-C3-C10-F11 178°; hydrogen bond N4-H···O9 2.03 Å | 0.84 |
| 5 | C1-C2-C3-N4 130°; C2-C3-N4-C5 -59°; C3-N4-C5-C6 -152°; C5-C6-C7-C8 -59°; C2-C3-C10-F11 -65°; hydrogen bond N4-H···O9 2.03 Å | 1.56 |

C=C[C@H](N/C=C\[C@@H]1CO1)C(F)F

| conformer | shape | relative energy (kcal/mol) |
| --- | --- | --- |
| 1 | C1-C2-C3-N4 -118°; C2-C3-N4-C5 72°; C3-N4-C5-C6 -152°; C5-C6-C7-C8 78°; C2-C3-C10-F11 -59°; hydrogen bond N4-H···O9 2.03 Å | 0.00 |
| 2 | C1-C2-C3-N4 -14°; C2-C3-N4-C5 -70°; C3-N4-C5-C6 -147°; C5-C6-C7-C8 65°; C2-C3-C10-F11 -176°; hydrogen bond N4-H···O9 2.01 Å | 0.08 |
| 3 | C1-C2-C3-N4 -15°; C2-C3-N4-C5 -55°; C3-N4-C5-C6 160°; C5-C6-C7-C8 54°; C2-C3-C10-F11 -61°; hydrogen bond N4-H···O9 2.03 Å | 0.61 |
| 4 | C1-C2-C3-N4 -127°; C2-C3-N4-C5 163°; C3-N4-C5-C6 156°; C5-C6-C7-C8 56°; C2-C3-C10-F11 -63°; hydrogen bond N4-H···O9 2.04 Å | 0.69 |
| 5 | C1-C2-C3-N4 125°; C2-C3-N4-C5 -56°; C3-N4-C5-C6 -151°; C5-C6-C7-C8 64°; C2-C3-C10-F11 67°; hydrogen bond N4-H···O9 2.00 Å | 1.13 |

C=C[C@H](N/C=C/[C@H]1CO1)OC(C)=O

| conformer | shape | relative energy (kcal/mol) |
| --- | --- | --- |
| 1 | C1-C2-C3-N4 -21°; C2-C3-N4-C5 -67°; C3-N4-C5-C6 -146°; C5-C6-C7-C8 157°; C2-C3-O10-C11 -168° | 0.00 |
| 2 | C1-C2-C3-N4 -21°; C2-C3-N4-C5 -66°; C3-N4-C5-C6 -149°; C5-C6-C7-C8 -72°; C2-C3-O10-C11 -167° | 1.03 |
| 3 | C1-C2-C3-N4 -19°; C2-C3-N4-C5 172°; C3-N4-C5-C6 -14°; C5-C6-C7-C8 -76°; C2-C3-O10-C11 -113° | 1.45 |
| 4 | C1-C2-C3-N4 -21°; C2-C3-N4-C5 -69°; C3-N4-C5-C6 10°; C5-C6-C7-C8 -70°; C2-C3-O10-C11 -165° | 1.83 |
| 5 | C1-C2-C3-N4 -16°; C2-C3-N4-C5 169°; C3-N4-C5-C6 149°; C5-C6-C7-C8 -69°; C2-C3-O10-C11 -84° | 2.04 |